Deprotonation enthalpy by substituent (computed, isolated molecules, 298.15 K, ±0.5 kcal/mol):

substituent: molecule; product; deprotonation enthalpy (kcal/mol)
nitro: CC(C)(C)CNC(=O)NC[N+](=O)[O-]; CC(C)(C)CNC(=O)N[CH-][N+](=O)[O-]; 342.1
formyl: CC(C)(C)CNC(=O)NCC=O; CC(C)(C)CNC(=O)N[CH-]C=O; 344.2
acetyl: CC(=O)CNC(=O)NCC(C)(C)C; CC(=O)[CH-]NC(=O)NCC(C)(C)C; 347.9
carboxy: CC(C)(C)CNC(=O)NCC(=O)O; CC(C)(C)CNC(=O)N[CH-]C(=O)O; 352.3
methylsulfonyl: CC(C)(C)CNC(=O)NCS(C)(=O)=O; CC(C)(C)CNC(=O)N[CH-]S(C)(=O)=O; 352.4
cyano: CC(C)(C)CNC(=O)NCC#N; CC(C)(C)CNC(=O)N[CH-]C#N; 353.5
methoxycarbonyl: COC(=O)CNC(=O)NCC(C)(C)C; COC(=O)[CH-]NC(=O)NCC(C)(C)C; 354.3
carbamoyl: CC(C)(C)CNC(=O)NCC(N)=O; CC(C)(C)CNC(=O)N[CH-]C(N)=O; 359.4